Conformers (computed, gas phase, atoms numbered as in the SMILES, hydrogens last, machine-learned potential, ±0.4 kJ/mol):

C=CO[C@H](/C=C/c1ccc(F)cc1)[Si](C)(C)C:

{"conformer": "1", "shape": "C1-C2-O3-C4 4°; C2-O3-C4-C5 -78°; O3-C4-C5-C6 -14°; C5-C6-C7-C8 14°; O3-C4-Si14-C15 177°", "relative_energy_kj_per_mol": 0.00}
{"conformer": "2", "shape": "C1-C2-O3-C4 4°; C2-O3-C4-C5 -78°; O3-C4-C5-C6 -15°; C5-C6-C7-C8 -6°; O3-C4-Si14-C15 -64°", "relative_energy_kj_per_mol": 0.16}
{"conformer": "3", "shape": "C1-C2-O3-C4 174°; C2-O3-C4-C5 -74°; O3-C4-C5-C6 -14°; C5-C6-C7-C8 -10°; O3-C4-Si14-C15 -64°", "relative_energy_kj_per_mol": 3.36}
{"conformer": "4", "shape": "C1-C2-O3-C4 -4°; C2-O3-C4-C5 -145°; O3-C4-C5-C6 -12°; C5-C6-C7-C8 -15°; O3-C4-Si14-C15 54°", "relative_energy_kj_per_mol": 7.92}

C=CO[C@H](/C=C\c1ccc(F)cc1)[Si](C)(C)C:

{"conformer": "1", "shape": "C1-C2-O3-C4 2°; C2-O3-C4-C5 -73°; O3-C4-C5-C6 160°; C5-C6-C7-C8 -40°; O3-C4-Si14-C15 -177°", "relative_energy_kj_per_mol": 0.00}
{"conformer": "2", "shape": "C1-C2-O3-C4 2°; C2-O3-C4-C5 -73°; O3-C4-C5-C6 -11°; C5-C6-C7-C8 -46°; O3-C4-Si14-C15 -62°", "relative_energy_kj_per_mol": 6.68}
{"conformer": "3", "shape": "C1-C2-O3-C4 -4°; C2-O3-C4-C5 -141°; O3-C4-C5-C6 141°; C5-C6-C7-C8 -53°; O3-C4-Si14-C15 -177°", "relative_energy_kj_per_mol": 7.31}

C=CO[C@H](/C=C/c1ccc(F)cc1)c1cccs1:

{"conformer": "1", "shape": "C1-C2-O3-C4 -3°; C2-O3-C4-C5 -161°; O3-C4-C5-C6 -132°; C5-C6-C7-C8 -165°; O3-C4-C14-C15 -146°", "relative_energy_kj_per_mol": 0.00}
{"conformer": "2", "shape": "C1-C2-O3-C4 -1°; C2-O3-C4-C5 -166°; O3-C4-C5-C6 1°; C5-C6-C7-C8 -161°; O3-C4-C14-C15 -139°", "relative_energy_kj_per_mol": 1.51}
{"conformer": "3", "shape": "C1-C2-O3-C4 4°; C2-O3-C4-C5 -78°; O3-C4-C5-C6 135°; C5-C6-C7-C8 13°; O3-C4-C14-C15 153°", "relative_energy_kj_per_mol": 1.74}
{"conformer": "4", "shape": "C1-C2-O3-C4 8°; C2-O3-C4-C5 -81°; O3-C4-C5-C6 -8°; C5-C6-C7-C8 19°; O3-C4-C14-C15 -101°", "relative_energy_kj_per_mol": 2.11}
{"conformer": "5", "shape": "C1-C2-O3-C4 9°; C2-O3-C4-C5 -81°; O3-C4-C5-C6 -9°; C5-C6-C7-C8 -2°; O3-C4-C14-C15 -96°", "relative_energy_kj_per_mol": 2.49}

C=CO[C@H](/C=C\c1ccc(F)cc1)c1cccs1:

{"conformer": "1", "shape": "C1-C2-O3-C4 1°; C2-O3-C4-C5 -78°; O3-C4-C5-C6 133°; C5-C6-C7-C8 43°; O3-C4-C14-C15 -109°", "relative_energy_kj_per_mol": 0.00}
{"conformer": "2", "shape": "C1-C2-O3-C4 -2°; C2-O3-C4-C5 -164°; O3-C4-C5-C6 99°; C5-C6-C7-C8 -38°; O3-C4-C14-C15 32°", "relative_energy_kj_per_mol": 1.39}
{"conformer": "3", "shape": "C1-C2-O3-C4 -174°; C2-O3-C4-C5 -171°; O3-C4-C5-C6 96°; C5-C6-C7-C8 -39°; O3-C4-C14-C15 -131°", "relative_energy_kj_per_mol": 4.74}
{"conformer": "4", "shape": "C1-C2-O3-C4 -169°; C2-O3-C4-C5 -171°; O3-C4-C5-C6 133°; C5-C6-C7-C8 -138°; O3-C4-C14-C15 -115°", "relative_energy_kj_per_mol": 6.53}
{"conformer": "5", "shape": "C1-C2-O3-C4 3°; C2-O3-C4-C5 -74°; O3-C4-C5-C6 177°; C5-C6-C7-C8 -63°; O3-C4-C14-C15 87°", "relative_energy_kj_per_mol": 11.25}

C=CO[C@H](/C=C\c1ccc(N)cc1)C(F)(F)F:

{"conformer": "1", "shape": "C1-C2-O3-C4 1°; C2-O3-C4-C5 -82°; O3-C4-C5-C6 126°; C5-C6-C7-C8 43°; C9-C10-N11-H26 -26°", "relative_energy_kj_per_mol": 0.00}
{"conformer": "2", "shape": "C1-C2-O3-C4 169°; C2-O3-C4-C5 -73°; O3-C4-C5-C6 122°; C5-C6-C7-C8 44°; C9-C10-N11-H26 -158°", "relative_energy_kj_per_mol": 8.14}
{"conformer": "3", "shape": "C1-C2-O3-C4 -8°; C2-O3-C4-C5 -141°; O3-C4-C5-C6 126°; C5-C6-C7-C8 -138°; C9-C10-N11-H26 -27°", "relative_energy_kj_per_mol": 9.77}
{"conformer": "4", "shape": "C1-C2-O3-C4 -171°; C2-O3-C4-C5 -149°; O3-C4-C5-C6 126°; C5-C6-C7-C8 -138°; C9-C10-N11-H26 26°", "relative_energy_kj_per_mol": 11.01}

C=CO[C@H](/C=C\c1ccc(N)cc1)OC:

{"conformer": "1", "shape": "C1-C2-O3-C4 -178°; C2-O3-C4-C5 58°; O3-C4-C5-C6 86°; C5-C6-C7-C8 151°; C9-C10-N11-H24 27°", "relative_energy_kj_per_mol": 0.00}
{"conformer": "2", "shape": "C1-C2-O3-C4 -175°; C2-O3-C4-C5 -171°; O3-C4-C5-C6 150°; C5-C6-C7-C8 -151°; C9-C10-N11-H24 -26°", "relative_energy_kj_per_mol": 0.25}
{"conformer": "3", "shape": "C1-C2-O3-C4 -178°; C2-O3-C4-C5 57°; O3-C4-C5-C6 86°; C5-C6-C7-C8 -30°; C9-C10-N11-H24 157°", "relative_energy_kj_per_mol": 0.31}
{"conformer": "4", "shape": "C1-C2-O3-C4 3°; C2-O3-C4-C5 -77°; O3-C4-C5-C6 147°; C5-C6-C7-C8 32°; C9-C10-N11-H24 -26°", "relative_energy_kj_per_mol": 4.65}